Enthalpies of homolysis (calculated, isolated molecules, 298.15 K, some bonds left out, from a machine-learned potential, ±1.8 kJ/mol)

**N#CC1CC(=O)N1**

bond  radicals formed                         enthalpy of homolysis (kJ/mol)
C-H   N#C[C]1CC(=O)N1 + hydrogen atom ([H])   372.7
C-H   N#CC1[CH]C(=O)N1 + hydrogen atom ([H])  428.8
N-H   N#CC1CC(=O)[N]1 + hydrogen atom ([H])   463.8
C-C   [C]#N + O=C1C[CH]N1                     480.7

**C#CN(F)C(=O)O**

bond  radicals formed                        enthalpy of homolysis (kJ/mol)
F-N   C#C[N]C(=O)O + fluorine atom ([F])     205.8
C-N   C#C[N]F + O=[C]O                       276.4
C-N   [C]#C + O=C(O)[N]F                     433.4
O-H   C#CN(F)C([O])=O + hydrogen atom ([H])  464.1
C-H   [C]#CN(F)C(=O)O + hydrogen atom ([H])  505.4

**Cc1ncnnc1N**

bond  radicals formed                       enthalpy of homolysis (kJ/mol)
C-H   [CH2]c1ncnnc1N + hydrogen atom ([H])  379.7
N-H   Cc1ncnnc1[NH] + hydrogen atom ([H])   402.5
C-C   methyl radical ([CH3]) + Nc1[c]ncnn1  409.2
C-N   Cc1[c]nncn1 + amino radical ([NH2])   443.8
C-H   Cc1n[c]nnc1N + hydrogen atom ([H])    465.0

**BrCCCC1CC1**

bond  radicals formed                      enthalpy of homolysis (kJ/mol)
C-Br  bromine atom ([Br]) + [CH2]CCC1CC1   300.6
C-C   [CH2]CBr + [CH2]C1CC1                355.6
C-C   [CH2]Br + [CH2]CC1CC1                378.1
C-H   BrC[CH]CC1CC1 + hydrogen atom ([H])  401.3
C-H   BrCC[CH]C1CC1 + hydrogen atom ([H])  406.5
C-H   Br[CH]CCC1CC1 + hydrogen atom ([H])  414.0
C-C   [CH2]CCBr + [CH]1CC1                 414.4
C-H   BrCCC[C]1CC1 + hydrogen atom ([H])   443.9
C-H   BrCCCC1[CH]C1 + hydrogen atom ([H])  455.0

**Fc1ccnc(S)n1**

bond  radicals formed                        enthalpy of homolysis (kJ/mol)
C-S   Fc1ccn[c]n1 + sulfanyl radical ([SH])  367.3
S-H   Fc1ccnc([S])n1 + hydrogen atom ([H])   375.8
C-H   Fc1c[c]nc(S)n1 + hydrogen atom ([H])   453.5
C-H   Fc1[c]cnc(S)n1 + hydrogen atom ([H])   490.7
C-F   fluorine atom ([F]) + Sc1n[c]ccn1      527.9

**N#CC=COC(F)(F)F**

bond  radicals formed                          enthalpy of homolysis (kJ/mol)
C-O   N#CC=C[O] + F[C](F)F                     323.3
C-H   N#C[C]=COC(F)(F)F + hydrogen atom ([H])  461.0
C-O   [CH]=CC#N + [O]C(F)(F)F                  462.2
C-H   N#CC=[C]OC(F)(F)F + hydrogen atom ([H])  477.7
C-F   N#CC=CO[C](F)F + fluorine atom ([F])     534.4
C-C   [C]#N + [CH]=COC(F)(F)F                  558.9

**ON=CCCCl**

bond  radicals formed                      enthalpy of homolysis (kJ/mol)
N-O   hydroxyl radical ([OH]) + [N]=CCCCl  259.2
C-C   [CH2]C=NO + [CH2]Cl                  308.9
O-H   [O]N=CCCCl + hydrogen atom ([H])     353.8
C-Cl  [CH2]CC=NO + chlorine atom ([Cl])    354.8
C-H   ON=C[CH]CCl + hydrogen atom ([H])    362.9
C-C   [CH]=NO + [CH2]CCl                   402.9
C-H   ON=CC[CH]Cl + hydrogen atom ([H])    410.4
C-H   ON=[C]CCCl + hydrogen atom ([H])     435.8

**CC#CC(C)(C)C**

bond  radicals formed                         enthalpy of homolysis (kJ/mol)
C-C   CC#C[C](C)C + methyl radical ([CH3])    321.3
C-H   [CH2]C#CC(C)(C)C + hydrogen atom ([H])  379.8
C-H   [CH2]C(C)(C)C#CC + hydrogen atom ([H])  431.3
C-C   [C]#CC + tert-butyl radical (C[C](C)C)  507.3
C-C   methyl radical ([CH3]) + [C]#CC(C)(C)C  522.7